Deprotonation enthalpies of OCc1nc(Br)co1 (computed, isolated molecules, 298.15 K, ±1.9 kJ/mol)

ion formed        atom  deprotonation enthalpy (kJ/mol)
[O-]Cc1nc(Br)co1  O     1523